Acidities (calculated, gas phase, 298.15 K, machine-learned potential, ±0.5 kcal/mol)

O=C(CC(F)F)SCCl

ion formed: atom | deprotonation enthalpy (kcal/mol)
- O=C([CH-]C(F)F)SCCl: C | 337.2

O=C(CC1CCC1)SCCCO

- O=C([CH-]C1CCC1)SCCCO: C | 349.9
- O=C(CC1CCC1)SCCC[O-]: O | 374.0

O=C(CCCO)SCC1CO1

- O=C([CH-]CCO)SCC1CO1: C | 351.3
- O=C(CCC[O-])SCC1CO1: O | 366.6

O=C(CCCO)SC[SiH3]

- O=C([CH-]CCO)SC[SiH3]: C | 348.7
- O=C(CCC[O-])SC[SiH3]: O | 369.3

O=C(CCCl)SCCCO

- O=C([CH-]CCl)SCCCO: C | 339.1
- O=C(CCCl)SCCC[O-]: O | 368.6

O=C(CCF)SCc1ccc(C(F)(F)F)cc1

- O=C([CH-]CF)SCc1ccc(C(F)(F)F)cc1: C | 342.8